Calculated bond lengths and angles (isolated molecules, atoms numbered as in the SMILES, hydrogens last)

**OC[C@@H](CCl)C[C@@H]1CO1**

| bond | length (Å) |
| --- | --- |
| O1-C2 | 1.411 |
| C2-C3 | 1.532 |
| C3-C4 | 1.518 |
| C4-Cl5 | 1.792 |
| C3-C6 | 1.534 |
| C6-C7 | 1.500 |
| C7-C8 | 1.461 |
| C8-O9 | 1.432 |
| O9-C7 | 1.440 |

| angle | value (degrees) |
| --- | --- |
| O1-C2-C3 | 114.4 |
| C2-C3-C4 | 108.7 |
| C2-C3-C6 | 113.6 |
| C4-C3-C6 | 113.6 |
| C3-C4-Cl5 | 112.1 |
| C3-C6-C7 | 116.0 |
| C6-C7-C8 | 120.9 |
| C6-C7-O9 | 116.9 |
| C8-C7-O9 | 59.2 |
| C7-C8-O9 | 59.7 |
| C8-O9-C7 | 61.2 |

**COC(=O)[C@@H]1C[C@@H](C(C)C)C(=O)O1**

| bond | length (Å) |
| --- | --- |
| C1-O2 | 1.435 |
| O2-C3 | 1.338 |
| C3=O4 | 1.202 |
| C3-C5 | 1.517 |
| C5-C6 | 1.535 |
| C6-C7 | 1.526 |
| C7-C8 | 1.529 |
| C8-C9 | 1.523 |
| C8-C10 | 1.524 |
| C7-C11 | 1.518 |
| C11=O12 | 1.193 |
| C11-O13 | 1.365 |
| O13-C5 | 1.421 |

| angle | value (degrees) |
| --- | --- |
| C1-O2-C3 | 114.4 |
| O2-C3-O4 | 124.8 |
| O2-C3-C5 | 110.5 |
| O4-C3-C5 | 124.6 |
| C3-C5-C6 | 110.0 |
| C3-C5-O13 | 109.5 |
| C6-C5-O13 | 105.6 |
| C5-C6-C7 | 101.9 |
| C6-C7-C8 | 117.5 |
| C6-C7-C11 | 102.7 |
| C8-C7-C11 | 112.4 |
| C7-C8-C9 | 110.4 |
| C7-C8-C10 | 112.9 |
| C9-C8-C10 | 110.9 |